Conformers, calculated (gas phase, atoms numbered as in the SMILES, hydrogens last, ±0.1 kcal/mol):

**FC(F)(F)c1cnc(N[C@@H]2C[C@]34CCCCCS[C@@H]3C[C@@H]4S2)cn1**

conformer: shape | ΔE (kcal/mol)
1: F1-C2-C5-C6 2°; N7-C8-N9-C10 15°; C8-N9-C10-C11 -161° | 0.00
2: F1-C2-C5-C6 122°; N7-C8-N9-C10 16°; C8-N9-C10-C11 -164° | 0.55
3: F1-C2-C5-C6 121°; N7-C8-N9-C10 16°; C8-N9-C10-C11 -161° | 2.10

**FC(F)(F)c1cncc(/C=N/[C@@H]2CCN[C@@H]3CCCCC[C@H]23)c1**

1: F1-C2-C5-C6 47°; C8-C9-C10-N11 -179°; C10-N11-C12-C13 -121°; N11 on C12 equatorial; C17 on C16 equatorial; C21 on C22 axial | 0.00
2: F1-C2-C5-C6 12°; C8-C9-C10-N11 0°; C10-N11-C12-C13 -121°; N11 on C12 equatorial; C17 on C16 equatorial; C21 on C22 axial | 0.58
3: F1-C2-C5-C6 120°; C8-C9-C10-N11 5°; C10-N11-C12-C13 -112°; N11 on C12 equatorial; C17 on C16 equatorial; C21 on C22 axial | 0.63
4: F1-C2-C5-C6 174°; C8-C9-C10-N11 0°; C10-N11-C12-C13 -122°; N11 on C12 equatorial; C17 on C16 equatorial; C21 on C22 axial | 0.68
5: F1-C2-C5-C6 166°; C8-C9-C10-N11 -179°; C10-N11-C12-C13 5°; N11 on C12 equatorial; C17 on C16 equatorial; C21 on C22 axial | 1.04

**FC(F)(F)c1cncc(/C=N/[C@@H]2CCN[C@H]3CCCCC[C@@H]32)c1**

1: F1-C2-C5-C6 49°; C8-C9-C10-N11 -179°; C10-N11-C12-C13 -124°; N11 on C12 axial; C17 on C16 equatorial; C21 on C22 equatorial | 0.00
2: F1-C2-C5-C6 -126°; C8-C9-C10-N11 180°; C10-N11-C12-C13 -123°; N11 on C12 axial; C17 on C16 equatorial; C21 on C22 equatorial | 0.01
3: F1-C2-C5-C6 136°; C8-C9-C10-N11 1°; C10-N11-C12-C13 -122°; N11 on C12 axial; C17 on C16 equatorial; C21 on C22 equatorial | 0.53

**FC(F)(F)c1cncc(/C=N\[C@@H]2CCN[C@@H]3CCCCC[C@@H]23)c1**

1: F1-C2-C5-C6 18°; C8-C9-C10-N11 52°; C10-N11-C12-C13 -114°; N11 on C12 equatorial; C17 on C16 equatorial; C21 on C22 equatorial | 0.00
2: F1-C2-C5-C6 44°; C8-C9-C10-N11 -62°; C10-N11-C12-C13 -101°; N11 on C12 equatorial; C17 on C16 equatorial; C21 on C22 equatorial | 0.62
3: F1-C2-C5-C6 109°; C8-C9-C10-N11 -139°; C10-N11-C12-C13 -108°; N11 on C12 equatorial; C17 on C16 equatorial; C21 on C22 equatorial | 1.35
4: F1-C2-C5-C6 -29°; C8-C9-C10-N11 48°; C10-N11-C12-C13 -112°; N11 on C12 equatorial; C17 on C16 equatorial; C21 on C22 equatorial | 1.58
5: F1-C2-C5-C6 138°; C8-C9-C10-N11 53°; C10-N11-C12-C13 -113°; N11 on C12 equatorial; C17 on C16 equatorial; C21 on C22 equatorial | 1.60

**FC(F)(F)c1cncc(/C=N\[C@@H]2CCN[C@H]3CCCCC[C@@H]32)c1**

1: F1-C2-C5-C6 -112°; C8-C9-C10-N11 -142°; C10-N11-C12-C13 -108°; N11 on C12 axial; C17 on C16 equatorial; C21 on C22 equatorial | 0.00
2: F1-C2-C5-C6 15°; C8-C9-C10-N11 50°; C10-N11-C12-C13 -115°; N11 on C12 axial; C17 on C16 equatorial; C21 on C22 equatorial | 0.12
3: F1-C2-C5-C6 -37°; C8-C9-C10-N11 49°; C10-N11-C12-C13 -114°; N11 on C12 axial; C17 on C16 equatorial; C21 on C22 equatorial | 0.17
4: F1-C2-C5-C6 -25°; C8-C9-C10-N11 119°; C10-N11-C12-C13 -107°; N11 on C12 axial; C17 on C16 equatorial; C21 on C22 equatorial | 2.33
5: F1-C2-C5-C6 90°; C8-C9-C10-N11 -135°; C10-N11-C12-C13 -111° | 4.51

**FC(F)(F)c1cncc(Cc2ccncn2)n1**

1: F1-C2-C5-C6 118°; C8-C9-C10-C11 87°; C9-C10-C11-C12 96° | 0.00
2: F1-C2-C5-C6 120°; C8-C9-C10-C11 -81°; C9-C10-C11-C12 -100° | 0.00
3: F1-C2-C5-C6 121°; C8-C9-C10-C11 85°; C9-C10-C11-C12 92° | 0.01
4: F1-C2-C5-C6 -1°; C8-C9-C10-C11 -81°; C9-C10-C11-C12 -95° | 0.02
5: F1-C2-C5-C6 0°; C8-C9-C10-C11 36°; C9-C10-C11-C12 -131° | 1.65